## Vibrations (computed, isolated molecules, harmonic)

### Cn1nncc1OCC(N)=O, C5H8N4O2

Vibrational wavenumbers, cm⁻¹: 30, 52, 93, 97, 117, 197, 239, 256, 260, 320, 428, 519, 526, 562, 668, 677, 696, 706, 795, 798, 906, 980, 1035, 1038, 1084, 1107, 1128, 1160, 1236, 1262, 1293, 1312, 1350, 1375, 1424, 1449, 1495, 1497, 1517, 1549, 1614, 1629, 1783, 3054, 3061, 3108, 3137, 3177, 3288, 3612, 3754
Zero-point energy: 385.5 kJ/mol
Entropy at 298.15 K (vibrations below 60 cm^-1 counted as 60): 437.0 J/(mol K)
Rotational constants (GHz): 2.721, 0.589, 0.487

### Cn1nnnc1C(=O)Oc1ccccc1CN, C10H11N5O2

Vibrational wavenumbers, cm⁻¹: 21, 32, 62, 76, 118, 126, 142, 174, 190, 217, 238, 272, 282, 309, 380, 400, 452, 484, 489, 538, 596, 612, 656, 720, 728, 743, 760, 772, 787, 852, 858, 866, 906, 964, 998, 1000, 1014, 1046, 1049, 1064, 1114, 1130, 1162, 1170, 1173, 1180, 1212, 1245, 1261, 1287, 1310, 1315, 1332, 1350, 1429, 1452, 1492, 1493, 1497, 1508, 1513, 1530, 1562, 1636, 1652, 1664, 1800, 3011, 3082, 3083, 3171, 3178, 3190, 3194, 3206, 3216, 3494, 3583
Zero-point energy: 567.5 kJ/mol
Entropy at 298.15 K (vibrations below 60 cm^-1 counted as 60): 516.3 J/(mol K)
Rotational constants (GHz): 1.119, 0.281, 0.265

### Cn1nnnc1/N=C(/n1nnc(C#N)n1)C(C)(C)C, C9H12N10

Vibrational wavenumbers, cm⁻¹: 22, 37, 48, 58, 66, 89, 110, 126, 174, 187, 200, 218, 244, 260, 266, 273, 292, 299, 345, 379, 400, 413, 457, 496, 519, 556, 610, 637, 698, 709, 723, 732, 753, 763, 809, 848, 957, 961, 978, 993, 1012, 1036, 1057, 1062, 1071, 1098, 1118, 1162, 1198, 1233, 1242, 1255, 1267, 1276, 1291, 1322, 1376, 1394, 1404, 1406, 1437, 1454, 1486, 1493, 1494, 1499, 1500, 1502, 1510, 1516, 1521, 1539, 1564, 1744, 2312, 3040, 3042, 3045, 3071, 3114, 3121, 3123, 3140, 3148, 3157, 3172, 3180
Zero-point energy: 615.6 kJ/mol
Entropy at 298.15 K (vibrations below 60 cm^-1 counted as 60): 575.1 J/(mol K)
Rotational constants (GHz): 0.759, 0.222, 0.196